Calculated vibrations (gas phase, harmonic):

C(=C/c1ccco1)/C=C/[C@@H]1CO1, C10H10O2:

Harmonic vibrations (cm^-1): 41, 53, 67, 114, 171, 178, 226, 254, 382, 412, 451, 515, 604, 608, 678, 746, 763, 776, 821, 829, 864, 874, 881, 900, 941, 961, 970, 1012, 1033, 1083, 1098, 1106, 1154, 1164, 1182, 1194, 1235, 1242, 1276, 1282, 1314, 1332, 1406, 1429, 1444, 1523, 1534, 1594, 1670, 1692, 3106, 3140, 3154, 3156, 3183, 3202, 3202, 3258, 3269, 3292
Zero-point energy: 460.8 kJ/mol
Entropy at 298.15 K (vibrations below 60 cm^-1 counted as 60): 437.9 J/(mol K)
Rotational constants (GHz): 2.775, 0.349, 0.316

C(/C=C\Oc1ccccc1)=C/Cc1ccccc1, C17H16O:

Harmonic vibrations (cm^-1): 11, 20, 25, 34, 52, 117, 123, 159, 178, 246, 285, 335, 367, 410, 420, 424, 464, 491, 510, 542, 566, 621, 623, 628, 703, 710, 716, 752, 755, 769, 799, 840, 844, 859, 861, 912, 922, 937, 940, 979, 982, 988, 1000, 1004, 1006, 1017, 1019, 1043, 1050, 1070, 1098, 1100, 1146, 1171, 1172, 1187, 1199, 1216, 1224, 1253, 1275, 1290, 1310, 1324, 1338, 1353, 1365, 1386, 1468, 1484, 1491, 1491, 1530, 1532, 1632, 1638, 1642, 1652, 1661, 1711, 3043, 3090, 3155, 3169, 3171, 3178, 3185, 3185, 3186, 3193, 3194, 3204, 3206, 3207, 3209, 3215
Zero-point energy: 737.2 kJ/mol
Entropy at 298.15 K (vibrations below 60 cm^-1 counted as 60): 532.2 J/(mol K)
Rotational constants (GHz): 1.258, 0.127, 0.119

C(=C/Cc1ccccc1)/C=C/Oc1ccccc1, C17H16O:

Harmonic vibrations (cm^-1): 11, 20, 25, 40, 67, 120, 122, 162, 223, 231, 284, 303, 348, 386, 410, 421, 444, 480, 498, 536, 576, 602, 624, 628, 641, 704, 710, 751, 755, 770, 832, 838, 844, 859, 862, 911, 922, 935, 943, 982, 988, 998, 1000, 1004, 1010, 1018, 1020, 1044, 1050, 1098, 1099, 1138, 1152, 1172, 1172, 1189, 1199, 1215, 1223, 1271, 1278, 1284, 1310, 1326, 1339, 1345, 1355, 1366, 1447, 1485, 1492, 1492, 1530, 1532, 1633, 1640, 1643, 1652, 1666, 1715, 3044, 3090, 3143, 3163, 3167, 3169, 3171, 3185, 3186, 3190, 3193, 3194, 3204, 3206, 3210, 3215
Zero-point energy: 736.5 kJ/mol
Entropy at 298.15 K (vibrations below 60 cm^-1 counted as 60): 532.6 J/(mol K)
Rotational constants (GHz): 1.108, 0.128, 0.121

C(=C/Oc1ccccc1)/C=C/Cc1ccccc1, C17H16O:

Harmonic vibrations (cm^-1): 12, 16, 28, 39, 59, 100, 136, 170, 202, 238, 258, 314, 331, 410, 411, 420, 440, 485, 509, 534, 558, 593, 622, 628, 699, 705, 711, 761, 768, 774, 814, 840, 849, 859, 870, 910, 926, 930, 936, 981, 988, 999, 1002, 1005, 1016, 1019, 1039, 1050, 1053, 1087, 1098, 1100, 1152, 1171, 1172, 1188, 1198, 1207, 1226, 1248, 1276, 1298, 1324, 1324, 1334, 1343, 1354, 1365, 1434, 1480, 1489, 1491, 1530, 1532, 1633, 1639, 1646, 1653, 1671, 1717, 3032, 3078, 3138, 3165, 3170, 3172, 3177, 3185, 3186, 3193, 3195, 3198, 3205, 3206, 3210, 3215
Zero-point energy: 736.4 kJ/mol
Entropy at 298.15 K (vibrations below 60 cm^-1 counted as 60): 534.6 J/(mol K)
Rotational constants (GHz): 1.115, 0.124, 0.119